## Enthalpies of isomers (calculated, gas phase, 298.15 K)

### C8H10F2S (±0.2 kcal/mol)

isomer: relative enthalpy (kcal/mol)
C=C/C=C/S[C@H](C=C)C(F)F: 0.0
C=C/C=C\S[C@H](C=C)C(F)F: 0.1

### C6H12F3N3O (±0.6 kcal/mol)

CN(C)CNC(=O)NCC(F)(F)F: 0.0
CN(C)[C@H](N)C(=O)NCC(F)(F)F: 5.0

### C10H16O2 (±0.2 kcal/mol)

C=C(C=O)CO/C=C/C(C)(C)C: 0.0
C=C(C=O)CO/C=C\C(C)(C)C: 1.7

### C13H15FN2S (±0.3 kcal/mol)

C=C[C@H]1C[C@@](F)(S/C=C\c2ccccn2)CN1: 0.0
C=C[C@H]1C[C@@](F)(S/C=C/c2ccccn2)CN1: 0.2
C=C[C@H]1C[C@](F)(S/C=C\c2ccccn2)CN1: 0.4
C=C[C@H]1C[C@](F)(S/C=C/c2ccccn2)CN1: 0.6

### C11H21P (±0.2 kcal/mol)

CC[P@](C)[C@H]1CC[C@@H]2CCC[C@@H]21: 0.0
CC[P@](C)[C@H]1CC[C@H]2CCC[C@H]21: 0.8
CC[P@](C)[C@H]1CC[C@H]2CCC[C@@H]21: 8.2
CC[P@](C)[C@H]1CC[C@@H]2CCC[C@H]21: 9.4

### C17H28N2O4S (±1 kcal/mol)

CC(C)(CCCO)[C@]1(Oc2ccc(N)c(S(C)(=O)=O)c2)CCNC1: 0.0
CN[C@H](NO[C@@H](O)[C@]12CCCCC[C@H]1CSCC2)Oc1ccco1: 42.5
CN[C@H]1C[C@H](C(=O)[C@@H]2CC[C@H]3OCS[C@H]3C2)CCCC[C@H]1[N+](=O)[O-]: 52.6
C#C[C@H]1CNCS[C@]1(CCO)CO[C@@H]1CCCC[C@@H](NO)[C@H]1C=O: 79.7